One bond to hydrogen stretched or pressed: calculated positions (bohr) and forces (hartree/bohr, ±0.00018); atoms in the order of the SMILES, hydrogens last

molecule,bond,relaxed length (bohr),length (bohr),"force on H, away from its neighbour (hartree/bohr)",energy above the relaxed shape (hartree)
C#CCN[C@H](C(=O)O)S(C)(=O)=O,O8–H18,1.842,2.027,-0.0581,0.0061

# C#CCN[C@H](C(=O)O)S(C)(=O)=O

21
positions, forces
C 4.290 2.403 -3.634 0.0009 0.0014 0.0000
C 2.996 0.531 -3.583 -0.0009 -0.0010 0.0000
C 1.429 -1.744 -3.441 0.0003 0.0002 -0.0002
N -0.744 -1.329 -1.770 -0.0005 0.0004 0.0001
C -0.040 -0.943 0.817 0.0003 -0.0007 0.0000
C 0.464 -3.400 2.308 0.0000 0.0029 0.0045
O 0.614 -5.380 1.217 -0.0001 -0.0011 -0.0013
O 0.826 -3.179 4.783 -0.0145 0.0521 0.0179
S -2.445 0.914 2.343 -0.0024 -0.0031 -0.0062
C -2.454 3.749 0.611 -0.0003 0.0007 0.0010
O -1.502 1.434 4.855 0.0021 0.0005 0.0045
O -4.827 -0.328 2.041 0.0011 0.0011 0.0009
H 5.444 4.043 -3.725 -0.0002 -0.0005 0.0001
H 2.593 -3.341 -2.835 -0.0002 0.0000 0.0001
H 0.693 -2.177 -5.313 0.0000 0.0000 0.0001
H -1.899 -2.853 -1.868 0.0002 0.0000 0.0000
H 1.662 0.225 0.920 0.0001 0.0000 -0.0001
H 0.286 -1.327 5.406 0.0135 -0.0526 -0.0211
H -0.596 4.610 0.728 0.0003 0.0002 -0.0001
H -3.866 4.936 1.519 0.0000 0.0000 -0.0002
H -2.969 3.322 -1.327 0.0001 -0.0004 0.0001